Geometry, computed (gas phase, Å, at the energy minimum)

29
C9H16FNO2
O 1.19 -1.91 -1.11
H -0.63 3.44 -1.30
H -0.59 -0.32 -1.11
C -0.47 -1.17 1.53
H -0.46 3.00 1.11
H -1.63 2.01 -1.51
F -2.39 3.24 0.63
H 1.28 2.02 -0.55
H 0.73 1.52 -2.14
C -0.23 0.22 0.94
N -1.45 -1.92 0.75
C 2.34 -2.76 -1.19
H -2.31 0.64 0.54
H 0.49 -1.69 1.61
C 0.20 0.17 -0.54
H 3.10 -2.31 -1.83
H -0.85 -1.04 2.54
C -1.47 1.10 1.08
H 0.59 0.68 1.50
C -0.81 2.43 -0.93
H -1.76 1.18 2.13
H 2.76 -2.92 -0.20
H -1.01 -2.34 -0.05
C -1.22 2.48 0.52
O 2.56 -0.30 -0.35
C 0.44 1.57 -1.09
C 1.45 -0.67 -0.65
H 1.98 -3.69 -1.62
H -1.83 -2.67 1.31
SMILES: COC(=O)[C@@H]1CC[C@@H](F)C[C@H]1CN